Conformers, computed (gas phase, atoms numbered as in the SMILES, hydrogens last, ±0.004 eV)

**C(=N/[C@H]1OCC[C@H]2CNN[C@@H]21)/c1ccsc1**

{"conformer": "1", "shape": "C1-N2-C3-O4 86°; N2-C1-C12-C13 150°; N2 on C3 equatorial; C8 on C7 equatorial; N10 on C11 equatorial", "delta_e_ev": 0.000}
{"conformer": "2", "shape": "C1-N2-C3-O4 88°; N2-C1-C12-C13 -28°; N2 on C3 equatorial; C8 on C7 equatorial; N10 on C11 equatorial", "delta_e_ev": 0.014}
{"conformer": "3", "shape": "C1-N2-C3-O4 86°; N2-C1-C12-C13 -29°", "delta_e_ev": 0.130}

**C(=N/[C@H]1OCC[C@@H]2CNN[C@@H]21)/c1ccsc1**

{"conformer": "1", "shape": "C1-N2-C3-O4 82°; N2-C1-C12-C13 153°; N2 on C3 axial; C8 on C7 equatorial; N10 on C11 axial", "delta_e_ev": 0.000}
{"conformer": "2", "shape": "C1-N2-C3-O4 83°; N2-C1-C12-C13 -25°; N2 on C3 axial; C8 on C7 equatorial; N10 on C11 axial", "delta_e_ev": 0.020}
{"conformer": "3", "shape": "C1-N2-C3-O4 151°; N2-C1-C12-C13 -52°; N2 on C3 axial; C8 on C7 equatorial; N10 on C11 axial", "delta_e_ev": 0.123}